Computed isomers (gas phase, 298.15 K)

**C9H7BrN4O4 (±1.2 kJ/mol)**

isomer                             ΔH relative to the lowest isomer listed (kJ/mol)
COc1c(Br)nc2noc(C(N)=O)c2c1/C=N/O  0.0
COc1c(Br)nc2noc(C(N)=O)c2c1/C=N\O  5.3

**C5H7FO2 (±0.8 kJ/mol)**

isomer                     ΔH relative to the lowest isomer listed (kJ/mol)
O[C@@H](/C=C/F)[C@H]1CO1   0.0
O[C@@H](/C=C\F)[C@H]1CO1   0.1
O[C@@H](/C=C\F)[C@@H]1CO1  2.6
O[C@@H](/C=C/F)[C@@H]1CO1  3.0

**C13H10F3NO (±1.2 kJ/mol)**

isomer                                      ΔH relative to the lowest isomer listed (kJ/mol)
N#C[C@@H]1CC[C@H](c2ccc(C(F)(F)F)cc2)C1=O   0.0
N#C[C@@H]1CC[C@@H](c2ccc(C(F)(F)F)cc2)C1=O  1.8

**C6H12ClNO (±1.7 kJ/mol)**

isomer                        ΔH relative to the lowest isomer listed (kJ/mol)
CC(=O)NCC[C@@H](C)Cl          0.0
CC(=O)N[C@@H](C)CCCl          6.8
CC(=O)NCCCCCl                 12.5
OCC[C@@]1(Cl)CCCN1            67.1
C[C@@H]1NCC[C@]1(Cl)CO        82.5
CN[C@@H]1C[C@H](O)C[C@@H]1Cl  87.9
CN(C)[C@@H]1C[C@@H](Cl)CO1    138.3
CN(C)/C=C/[C@@H](O)CCl        162.6
CN(/C=C/CCl)CCO               171.9
NC[C@@H](CCl)C[C@H]1CO1       193.6
CN(C)/C=C/OCCCl               222.6
CC(C)(C)C[C@@H](Cl)N=O        276.3

**C10H20N4O3 (±1.1 kJ/mol)**

isomer                                          ΔH relative to the lowest isomer listed (kJ/mol)
NN[C@@H]1CC[C@@]2(N)CO[C@@](C=O)(NO)C[C@@H]2C1  0.0
NN[C@@H]1CC[C@@]2(N)CO[C@](C=O)(NO)C[C@H]2C1    8.9
NN[C@@H]1CC[C@]2(N)CO[C@@](C=O)(NO)C[C@H]2C1    10.2
NN[C@@H]1CC[C@@]2(N)CO[C@@](C=O)(NO)C[C@H]2C1   23.3

**C11H13ClO2 (±1 kJ/mol)**

isomer                        ΔH relative to the lowest isomer listed (kJ/mol)
C=C[C@@H](OC/C=C/CCl)c1ccco1  0.0
C=C[C@@H](OC/C=C\CCl)c1ccco1  6.4

**C15H12N2 (±1.1 kJ/mol)**

isomer                                ΔH relative to the lowest isomer listed (kJ/mol)
N#Cc1ccc([C@@H]2C[C@H]2c2ccncc2)cc1   0.0
N#Cc1ccc([C@@H]2C[C@@H]2c2ccncc2)cc1  5.4

**C7H13NOS (±0.8 kJ/mol)**

isomer              ΔH relative to the lowest isomer listed (kJ/mol)
C=C(S)CO/C=C/N(C)C  0.0
C=C(S)CO/C=C\N(C)C  2.4